Bond lengths and angles (calculated, isolated molecules, atoms numbered as in the SMILES, hydrogens last):

**O=CCC(=O)/C=C/CS**

bond: length (Å)
O1=C2: 1.206
C2-C3: 1.511
C3-C4: 1.524
C4=O5: 1.215
C4-C6: 1.473
C6=C7: 1.339
C7-C8: 1.488
C8-S9: 1.820

angle: value (degrees)
O1-C2-C3: 123.8
C2-C3-C4: 109.3
C3-C4-O5: 120.2
C3-C4-C6: 119.0
O5-C4-C6: 120.8
C4-C6-C7: 124.3
C6-C7-C8: 123.1
C7-C8-S9: 111.1

**O=CCC(=O)/C=C/Cc1ccccc1**

bond: length (Å)
O1=C2: 1.206
C2-C3: 1.509
C3-C4: 1.526
C4=O5: 1.216
C4-C6: 1.473
C6=C7: 1.339
C7-C8: 1.502
C8-C9: 1.502
C9:C10: 1.394
C10:C11: 1.391
C11:C12: 1.390
C12:C13: 1.391
C13:C14: 1.390
C14:C9: 1.394

angle: value (degrees)
O1-C2-C3: 123.9
C2-C3-C4: 109.3
C3-C4-O5: 119.8
C3-C4-C6: 119.3
O5-C4-C6: 120.9
C4-C6-C7: 123.9
C6-C7-C8: 125.2
C7-C8-C9: 114.6
C8-C9-C10: 120.7
C8-C9-C14: 120.5
C10-C9-C14: 118.8
C9-C10-C11: 120.7
C10-C11-C12: 120.1
C11-C12-C13: 119.7

**O=CC/C=C/C(=O)CC(=O)O**

bond: length (Å)
O1=C2: 1.205
C2-C3: 1.510
C3-C4: 1.491
C4=C5: 1.336
C5-C6: 1.472
C6=O7: 1.224
C6-C8: 1.512
C8-C9: 1.527
C9=O10: 1.200
C9-O11: 1.329

angle: value (degrees)
O1-C2-C3: 123.8
C2-C3-C4: 112.7
C3-C4-C5: 123.5
C4-C5-C6: 124.4
C5-C6-O7: 118.9
C5-C6-C8: 118.9
O7-C6-C8: 122.2
C6-C8-C9: 119.3
C8-C9-O10: 119.7
C8-C9-O11: 117.9
O10-C9-O11: 122.4

**O=CC/C=C\C(=O)CC(=O)O**

bond: length (Å)
O1=C2: 1.206
C2-C3: 1.507
C3-C4: 1.492
C4=C5: 1.342
C5-C6: 1.470
C6=O7: 1.226
C6-C8: 1.511
C8-C9: 1.525
C9=O10: 1.199
C9-O11: 1.331

angle: value (degrees)
O1-C2-C3: 124.5
C2-C3-C4: 113.0
C3-C4-C5: 126.7
C4-C5-C6: 124.3
C5-C6-O7: 122.2
C5-C6-C8: 115.8
O7-C6-C8: 122.0
C6-C8-C9: 119.1
C8-C9-O10: 120.3
C8-C9-O11: 117.3
O10-C9-O11: 122.4

**O=CC/C=C/C(=O)CC1CC1**

bond: length (Å)
O1=C2: 1.205
C2-C3: 1.508
C3-C4: 1.492
C4=C5: 1.336
C5-C6: 1.482
C6=O7: 1.216
C6-C8: 1.516
C8-C9: 1.500
C9-C10: 1.498
C10-C11: 1.506
C11-C9: 1.501

angle: value (degrees)
O1-C2-C3: 124.2
C2-C3-C4: 113.3
C3-C4-C5: 123.5
C4-C5-C6: 124.7
C5-C6-O7: 119.3
C5-C6-C8: 119.0
O7-C6-C8: 121.7
C6-C8-C9: 112.8
C8-C9-C10: 119.0
C8-C9-C11: 118.9
C10-C9-C11: 60.3
C9-C10-C11: 60.0
C10-C11-C9: 59.8

**O=CC/C=C\C(=O)CCl**

bond: length (Å)
O1=C2: 1.206
C2-C3: 1.505
C3-C4: 1.493
C4=C5: 1.341
C5-C6: 1.473
C6=O7: 1.216
C6-C8: 1.518
C8-Cl9: 1.781

angle: value (degrees)
O1-C2-C3: 124.8
C2-C3-C4: 113.3
C3-C4-C5: 126.3
C4-C5-C6: 123.8
C5-C6-O7: 123.7
C5-C6-C8: 117.3
O7-C6-C8: 119.0
C6-C8-Cl9: 111.5